Bonds broken and formed (calculated, isolated molecules, 298.15 K, bond dissociation enthalpies in kJ/mol, machine-learned potential, ±2 kJ/mol)

CSc1ccccc1O + C (methane) -> COc1ccccc1SC + [H][H] (hydrogen): ΔH 114.8 kJ/mol
  broken: O-H in CSc1ccccc1O 361.2, C-H in C (methane) 438.0
  formed: O-C in COc1ccccc1SC 249.0, H-H in [H][H] (hydrogen) 435.4